**Oxidation of the C(=O)-H group with hydrogen peroxide with OO by substituent (computed, isolated molecules, 298.15 K, ±4 kJ/mol)**

substituent: molecule; product; reaction enthalpy (kJ/mol)
carboxymethyl: O=CN(CCC(=O)O)CC(F)(F)F; O=C(O)CCN(CC(F)(F)F)C(=O)O + O; -350
hydroxy: O=CN(CO)CC(F)(F)F; O=C(O)N(CO)CC(F)(F)F + O; -345
2-hydroxyethyl: O=CN(CCCO)CC(F)(F)F; O=C(O)N(CCCO)CC(F)(F)F + O; -345
4-cyanophenyl: N#Cc1ccc(CN(C=O)CC(F)(F)F)cc1; N#Cc1ccc(CN(CC(F)(F)F)C(=O)O)cc1 + O; -345
oxiranyl: O=CN(CC1CO1)CC(F)(F)F; O=C(O)N(CC1CO1)CC(F)(F)F + O; -345
H: CN(C=O)CC(F)(F)F; CN(CC(F)(F)F)C(=O)O + O; -344
silyl: O=CN(C[SiH3])CC(F)(F)F; O=C(O)N(C[SiH3])CC(F)(F)F + O; -344
hydroxymethyl: O=CN(CCO)CC(F)(F)F; O=C(O)N(CCO)CC(F)(F)F + O; -343